Reaction energies, calculated (gas phase, 298.15 K, machine-learned potential, ±3 kJ/mol):

reaction: ΔH (kJ/mol) | ΔG (kJ/mol)
CC(=O)C(N)C(=O)NCC(F)(F)F + water, O ⇌ CC(=O)C(N)C(=O)O + NCC(F)(F)F: 25.3 | 18.7
CC(=O)C(N)C(=O)NCC(F)(F)F + methylamine, CN ⇌ CN=C(C)C(N)C(=O)NCC(F)(F)F + water, O: -5.8 | 0.0
CC(=O)C(N)C(=O)NCC(F)(F)F + chlorine, ClCl ⇌ NC(C(=O)CCl)C(=O)NCC(F)(F)F + hydrogen chloride, Cl: -102.5 | -98.4
CC(=O)C(N)C(=O)NCC(F)(F)F + hydrogen cyanide, C#N ⇌ CC(O)(C#N)C(N)C(=O)NCC(F)(F)F: -50.9 | 1.6
CC(C)c1ccc2ccc([N+](=O)[O-])nc2c1 + nitric acid, O[N+](=O)[O-] ⇌ CC(C)c1cc2nc([N+](=O)[O-])ccc2cc1[N+](=O)[O-] + water, O: -104.3 | -97.8
CC(C)c1ccc2ccc([N+](=O)[O-])nc2c1 + methane, C ⇌ ethane, CC + CCc1ccc2ccc([N+](=O)[O-])nc2c1: 16.5 | 11.3
CC(C)c1ccc2ccc([N+](=O)[O-])nc2c1 + chlorine, ClCl ⇌ CC(C)c1cc2nc([N+](=O)[O-])ccc2cc1Cl + hydrogen chloride, Cl: -115.4 | -113.2
CC(C)c1ccc2ccc([N+](=O)[O-])nc2c1 + chlorine, ClCl ⇌ CC(C)c1ccc2ccc([N+](=O)[O-])nc2c1Cl + hydrogen chloride, Cl: -108.9 | -106.1
CC(=O)CC1CC1Oc1ccccc1 + chlorine, ClCl ⇌ O=C(CCl)CC1CC1Oc1ccccc1 + hydrogen chloride, Cl: -107.4 | -103.7
CC(=O)CC1CC1Oc1ccccc1 + water, O ⇌ CC(O)(O)CC1CC1Oc1ccccc1: -20.1 | 29.0
CC(=O)CC1CC1Oc1ccccc1 + nitric acid, O[N+](=O)[O-] ⇌ CC(=O)CC1CC1Oc1ccc([N+](=O)[O-])cc1 + water, O: -123.8 | -120.7
CC(=O)CC1CC1Oc1ccccc1 + methane, C ⇌ acetaldehyde, CC=O + CCC1CC1Oc1ccccc1: 48.3 | 35.7
CCCCC(C)C=O + hydrogen, [H][H] ⇌ CCCCC(C)CO: -68.5 | -32.6
CCCCC(C)C=O + hydrogen cyanide, C#N ⇌ CCCCC(C)C(O)C#N: -57.4 | -10.8
CCCCC(C)C=O + methanol, CO ⇌ CCCCC(C)C(O)OC: -47.1 | 6.6
CCCCC(C)C=O + methane, C ⇌ acetaldehyde, CC=O + hexane, CCCCCC: 15.2 | 7.2
C=Cc1cc(C#N)c(C(C)=O)o1 + hydrogen chloride, Cl ⇌ CC(=O)c1oc(CCCl)cc1C#N: -49.5 | -4.8
C=Cc1cc(C#N)c(C(C)=O)o1 + hydrogen cyanide, C#N ⇌ C=Cc1cc(C#N)c(C(C)(O)C#N)o1: -26.4 | 21.3
C=Cc1cc(C#N)c(C(C)=O)o1 + chlorine, ClCl ⇌ C=Cc1oc(C(C)=O)c(C#N)c1Cl + hydrogen chloride, Cl: -104.6 | -103.0
C=Cc1cc(C#N)c(C(C)=O)o1 + methane, C ⇌ C=Cc1cc(C#N)c(C=O)o1 + ethane, CC: 43.1 | 39.8
C#Cc1nccnn1 + methane, C ⇌ acetylene, C#C + Cc1nccnn1: 3.0 | 0.6
C#Cc1nccnn1 + chlorine, ClCl ⇌ C#Cc1ncc(Cl)nn1 + hydrogen chloride, Cl: -117.7 | -115.8
C#Cc1nccnn1 + nitric acid, O[N+](=O)[O-] ⇌ C#Cc1ncc([N+](=O)[O-])nn1 + water, O: -94.9 | -90.1
C#Cc1nccnn1 + chlorine, ClCl ⇌ C#Cc1nncc(Cl)n1 + hydrogen chloride, Cl: -124.8 | -122.9
CC(C)C(OC(F)(F)F)c1ccccc1 + chlorine, ClCl ⇌ CC(C)C(OC(F)(F)F)c1ccc(Cl)cc1 + hydrogen chloride, Cl: -122.2 | -119.6
CC(C)C(OC(F)(F)F)c1ccccc1 + nitric acid, O[N+](=O)[O-] ⇌ CC(C)C(OC(F)(F)F)c1cccc([N+](=O)[O-])c1 + water, O: -125.8 | -118.5
CC(C)C(OC(F)(F)F)c1ccccc1 + chlorine, ClCl ⇌ CC(CCl)C(OC(F)(F)F)c1ccccc1 + hydrogen chloride, Cl: -118.5 | -113.6
CC(C)C(OC(F)(F)F)c1ccccc1 + methane, C ⇌ CC(C)COC(F)(F)F + toluene, Cc1ccccc1: 19.3 | 4.9
COP(=O)(O)OCc1ccc([N+](=O)[O-])cc1 + chlorine, ClCl ⇌ COP(=O)(O)OCc1ccc([N+](=O)[O-])c(Cl)c1 + hydrogen chloride, Cl: -92.8 | -89.0
COP(=O)(O)OCc1ccc([N+](=O)[O-])cc1 + nitric acid, O[N+](=O)[O-] ⇌ COP(=O)(O)OCc1ccc([N+](=O)[O-])c([N+](=O)[O-])c1 + water, O: -79.5 | -71.2
COP(=O)(O)OCc1ccc([N+](=O)[O-])cc1 + nitric acid, O[N+](=O)[O-] ⇌ COP(=O)(O)OCc1ccc([N+](=O)[O-])cc1[N+](=O)[O-] + water, O: -101.9 | -93.8
COP(=O)(O)OCc1ccc([N+](=O)[O-])cc1 + chlorine, ClCl ⇌ COP(=O)(O)OC(Cl)c1ccc([N+](=O)[O-])cc1 + hydrogen chloride, Cl: -122.3 | -120.5
C=CN(C)CC(=O)O + hydrogen chloride, Cl ⇌ CN(CCCl)CC(=O)O: -35.4 | 9.6
C=CN(C)CC(=O)O + methylamine, CN ⇌ C=CN(C)CC(=O)NC + water, O: -37.1 | -33.5
C=CN(C)CC(=O)O + methane, C ⇌ C=CN(C)C + acetic acid, CC(=O)O: 7.7 | -2.6
C=CN(C)CC(=O)O + hydrogen chloride, Cl ⇌ CC(Cl)N(C)CC(=O)O: -68.7 | -23.5
NCCc1cccc(C=O)c1 + chlorine, ClCl ⇌ NCCc1ccc(Cl)c(C=O)c1 + hydrogen chloride, Cl: -114.6 | -113.0
NCCc1cccc(C=O)c1 + chlorine, ClCl ⇌ NC(Cl)Cc1cccc(C=O)c1 + hydrogen chloride, Cl: -149.9 | -145.6
NCCc1cccc(C=O)c1 + hydroxylamine, NO ⇌ NCCc1cccc(C=NO)c1 + water, O: -51.8 | -46.5
NCCc1cccc(C=O)c1 + chlorine, ClCl ⇌ NCCc1cc(C=O)ccc1Cl + hydrogen chloride, Cl: -123.6 | -121.2
C=Cc1c[nH]c2cc(N(C)C)ccc12 + hydrogen chloride, Cl ⇌ CN(C)c1ccc2c(CCCl)c[nH]c2c1: -53.6 | -9.4
C=Cc1c[nH]c2cc(N(C)C)ccc12 + hydrogen, [H][H] ⇌ CCc1c[nH]c2cc(N(C)C)ccc12: -115.7 | -79.2
C=Cc1c[nH]c2cc(N(C)C)ccc12 + bromine, BrBr ⇌ CN(C)c1ccc2c(C(Br)CBr)c[nH]c2c1: -115.1 | -65.6
C=Cc1c[nH]c2cc(N(C)C)ccc12 + 1,3-butadiene, C=CC=C ⇌ CN(C)c1ccc2c(C3CC=CCC3)c[nH]c2c1: -155.0 | -91.4
C=C(C=Cc1ccc(C)cc1)CO + hydrogen bromide, Br ⇌ C=C(CO)C(Br)Cc1ccc(C)cc1: -45.5 | 0.9
C=C(C=Cc1ccc(C)cc1)CO + bromine, BrBr ⇌ Cc1ccc(C=CC(Br)(CO)CBr)cc1: -108.5 | -57.9
C=C(C=Cc1ccc(C)cc1)CO + hydrogen, [H][H] ⇌ Cc1ccc(C=CC(C)CO)cc1: -112.5 | -76.8
C=C(C=Cc1ccc(C)cc1)CO + nitric acid, O[N+](=O)[O-] ⇌ C=C(C=Cc1ccc(C)c([N+](=O)[O-])c1)CO + water, O: -121.4 | -111.3